Calculated conformers of COC[C@H](Cl)N(C)C (gas phase, atoms numbered as in the SMILES, hydrogens last, ±0.1 kcal/mol)

conformer	shape	relative energy (kcal/mol)
1	C1-O2-C3-C4 64°; O2-C3-C4-Cl5 172°; C3-C4-N6-C7 -176°	0.00
2	C1-O2-C3-C4 176°; O2-C3-C4-Cl5 -179°; C3-C4-N6-C7 50°	0.25
3	C1-O2-C3-C4 175°; O2-C3-C4-Cl5 -73°; C3-C4-N6-C7 -173°	0.90
4	C1-O2-C3-C4 115°; O2-C3-C4-Cl5 -70°; C3-C4-N6-C7 58°	1.55
5	C1-O2-C3-C4 -86°; O2-C3-C4-Cl5 72°; C3-C4-N6-C7 65°	2.65